Electron affinities of radicals, computed (gas phase, 298.15 K, ±0.4 kcal/mol)

radical: anion, electron affinity (kcal/mol)
[S]CC#CCCl: [S-]CC#CCCl, 56.3